One bond to hydrogen stretched or pressed: calculated positions (Å) and forces (kcal/mol/Å, ±0.2); atoms in the order of the SMILES, hydrogens last

molecule,bond,relaxed length (Å),length (Å),"force on H, away from its neighbour (kcal/mol/Å)",energy above the relaxed shape (kcal/mol)
CC(=O)C[C@@H]1[C@H]2C=CC=C[C@H]21,C1–H13,1.091,0.961,145.4,8.3
CC#C[C@H]1N[C@H]1Cl,C1–H9,1.089,1.306,-91.1,12.2
CC(=O)C[C@H]1C[C@H]1/C=C/C(=O)O,C8–H22,1.084,1.301,-95.1,12.6
CC#CCC(=O)C(=O)CC(C)(C)C,C1–H14,1.088,0.958,148.5,8.5
OCCc1ncccc1-c1ccncc1,C2–H17,1.094,0.963,141.8,8.1
COC(=O)c1ccnc(S)n1,C6–H15,1.078,0.949,156.9,8.9
C#CCc1ccc(C(F)(F)F)s1,C5–H16,1.078,1.402,-113.2,24.6
O=C(O)CO[SiH3],O3–H7,0.969,0.853,195.7,9.8

CC(=O)C[C@@H]1[C@H]2C=CC=C[C@H]21:

23
positions, forces
C 0.493 -2.267 -1.960 29.1 19.0 -133.6
C -0.104 -0.961 -2.421 1.4 -0.3 -2.1
O -1.022 -0.921 -3.210 -0.9 0.5 -0.4
C 0.477 0.305 -1.823 0.0 0.5 0.2
C 0.370 0.304 -0.317 0.2 -0.6 -0.6
C -0.993 0.486 0.287 0.4 -0.1 0.4
C -1.340 -0.212 1.528 -0.6 0.0 0.0
C -0.631 -0.042 2.661 0.6 0.1 0.3
C 0.386 0.990 2.764 0.0 0.0 0.4
C 0.656 1.815 1.734 -0.4 -0.4 0.0
C 0.094 1.593 0.397 -0.3 -0.2 -0.2
H 0.078 -3.085 -2.539 1.0 0.7 -2.2
H 0.291 -2.399 -1.030 -30.5 -19.9 140.8
H 1.579 -2.246 -2.056 0.1 0.3 -2.5
H -0.070 1.147 -2.246 -0.1 0.1 0.1
H 1.525 0.394 -2.121 0.0 -0.1 0.0
H 1.021 -0.379 0.213 -0.1 0.0 0.0
H -1.792 0.652 -0.424 -0.3 0.1 -0.3
H -2.205 -0.862 1.519 0.1 0.0 -0.1
H -0.894 -0.599 3.549 0.0 0.2 -0.2
H 0.846 1.165 3.726 -0.1 -0.1 -0.2
H 1.289 2.679 1.880 0.2 0.4 0.1
H -0.026 2.462 -0.236 0.2 -0.1 0.0

CC#C[C@H]1N[C@H]1Cl:

13
positions, forces
C -1.301 -2.303 0.782 -6.7 -1.8 76.7
C -0.848 -0.976 0.384 -1.4 -3.2 4.5
C -0.464 0.117 0.047 0.3 0.5 -0.3
C -0.016 1.426 -0.338 -0.7 0.3 -0.2
N 1.168 2.032 0.334 -0.2 0.4 -1.0
C 1.281 1.601 -1.041 0.1 0.1 0.5
Cl 2.245 0.198 -1.437 -0.1 0.1 0.1
H -0.587 -3.061 0.466 -0.2 -0.1 4.8
H -1.433 -2.378 2.079 9.0 4.7 -90.5
H -2.263 -2.530 0.327 -0.9 0.0 4.8
H -0.795 2.145 -0.551 0.4 -0.3 0.1
H 1.585 1.332 0.938 0.4 -0.6 0.5
H 1.406 2.382 -1.774 0.0 0.0 0.0

CC(=O)C[C@H]1C[C@H]1/C=C/C(=O)O:

24
positions, forces
C -1.834 -2.230 0.754 -0.3 0.0 -0.1
C -1.909 -0.748 0.504 0.8 0.0 0.8
O -2.528 -0.278 -0.422 -0.5 0.2 -0.7
C -1.159 0.136 1.485 -0.4 -0.2 0.8
C -0.874 1.504 0.932 -0.8 0.3 0.4
C 0.360 2.245 1.323 -0.2 0.7 0.2
C 0.236 1.694 -0.084 1.0 -2.3 3.9
C 1.052 0.548 -0.480 24.1 -52.6 58.1
C 1.438 0.280 -1.733 1.8 -4.4 6.2
C 2.231 -0.928 -2.005 0.2 -1.2 0.4
O 2.552 -1.767 -1.197 0.5 -0.1 -1.0
O 2.574 -1.014 -3.308 0.0 0.0 0.0
H -2.560 -2.750 0.138 0.0 -0.1 0.0
H -1.996 -2.455 1.807 -0.1 0.0 0.2
H -0.830 -2.575 0.499 0.3 0.0 -0.1
H -0.247 -0.371 1.803 -0.7 0.1 -0.1
H -1.780 0.213 2.384 -0.1 0.2 -0.2
H -1.754 2.097 0.728 0.5 -0.4 0.0
H 0.310 3.317 1.444 -0.1 -0.3 -0.1
H 1.060 1.743 1.976 0.2 -0.1 -0.2
H 0.026 2.408 -0.868 0.7 -0.8 -0.5
H 1.432 -0.288 0.442 -26.4 60.2 -68.8
H 1.180 0.913 -2.569 -0.3 0.6 0.6
H 3.081 -1.831 -3.396 -0.1 0.1 0.1

CC#CCC(=O)C(=O)CC(C)(C)C:

29
positions, forces
C -0.999 -1.966 -3.048 105.4 42.4 83.7
C -1.407 -2.019 -1.648 1.0 0.6 3.2
C -1.742 -2.066 -0.490 0.5 0.0 -1.9
C -2.102 -2.034 0.926 -0.4 -0.1 0.5
C -1.511 -0.790 1.563 -0.6 0.8 0.3
O -2.178 0.102 2.030 0.5 -0.6 -0.3
C 0.024 -0.737 1.637 -0.1 -0.7 0.1
O 0.628 -1.788 1.634 0.0 0.4 0.0
C 0.678 0.608 1.759 0.2 -0.3 -0.6
C 0.991 1.259 0.391 0.0 0.6 0.2
C -0.291 1.518 -0.399 0.1 0.1 -0.1
C 1.925 0.366 -0.422 -0.5 0.2 0.2
C 1.680 2.592 0.677 0.7 -0.3 -0.3
H -1.711 -2.256 -3.619 -110.5 -45.0 -88.4
H -0.732 -0.949 -3.328 2.2 0.9 1.3
H -0.137 -2.607 -3.222 1.7 1.1 1.4
H -1.694 -2.911 1.429 0.0 0.0 0.0
H -3.180 -2.002 1.064 0.3 0.0 0.0
H 1.610 0.466 2.305 0.1 0.0 0.1
H 0.021 1.270 2.323 -0.2 0.3 0.3
H -0.781 0.588 -0.692 -0.1 -0.2 -0.1
H -0.055 2.067 -1.312 0.0 0.0 -0.1
H -1.001 2.109 0.180 0.0 0.1 0.2
H 1.455 -0.587 -0.667 0.0 -0.2 -0.1
H 2.841 0.156 0.130 0.4 -0.1 0.1
H 2.194 0.863 -1.354 0.0 0.0 -0.1
H 1.031 3.250 1.255 0.0 0.0 0.0
H 2.604 2.441 1.238 -0.5 0.1 -0.2
H 1.932 3.096 -0.258 -0.2 -0.2 0.3

OCCc1ncccc1-c1ccncc1:

27
positions, forces
O -3.909 -0.211 -0.634 -3.0 3.6 -0.3
C -2.853 -1.140 -0.736 0.4 79.5 -107.6
C -1.494 -0.470 -0.888 0.9 2.2 -2.6
C -1.025 0.223 0.369 -0.5 -0.7 -0.6
N -1.981 0.614 1.221 0.1 0.0 0.5
C -1.635 1.194 2.372 -0.8 -0.1 -0.1
C -0.318 1.405 2.747 -0.1 0.5 0.7
C 0.678 1.008 1.870 0.5 -0.1 -0.2
C 0.339 0.419 0.654 0.7 0.2 0.0
C 1.418 0.021 -0.278 0.1 0.1 0.6
C 1.451 0.458 -1.601 -0.7 0.4 -0.5
C 2.513 0.081 -2.413 0.0 -0.2 -0.2
N 3.525 -0.689 -2.006 0.3 -0.1 0.0
C 3.490 -1.102 -0.737 0.0 -0.3 0.1
C 2.476 -0.776 0.155 -0.3 0.0 -0.1
H -3.698 0.309 0.152 -0.3 -0.4 -0.3
H -2.837 -1.730 0.025 1.2 -86.0 112.7
H -3.052 -1.742 -1.621 0.3 1.6 -2.0
H -0.751 -1.209 -1.191 0.2 0.2 0.0
H -1.568 0.258 -1.701 0.6 -0.2 0.1
H -2.452 1.496 3.014 0.4 0.0 0.0
H -0.084 1.874 3.691 0.0 -0.2 -0.4
H 1.722 1.165 2.111 -0.2 -0.1 -0.1
H 0.670 1.094 -1.993 0.3 -0.2 0.1
H 2.555 0.415 -3.441 0.0 0.0 0.3
H 4.314 -1.727 -0.417 -0.1 0.1 -0.1
H 2.502 -1.153 1.169 0.1 0.0 0.0

COC(=O)c1ccnc(S)n1:

17
positions, forces
C -0.381 2.994 -1.255 0.0 0.3 0.1
O -0.372 1.821 -0.431 0.2 -0.2 -0.3
C 0.171 0.756 -1.010 -0.1 0.6 0.8
O 0.622 0.735 -2.128 0.1 -0.6 -0.1
C 0.176 -0.454 -0.119 -1.1 -1.2 2.4
C 0.712 -1.634 -0.612 -57.0 7.7 141.0
C 0.695 -2.721 0.252 -1.3 2.3 1.8
N 0.197 -2.649 1.484 0.0 -0.6 0.1
C -0.293 -1.459 1.844 0.1 -0.1 -0.5
S -0.941 -1.404 3.472 -0.1 -0.1 0.1
N -0.333 -0.349 1.107 -0.1 0.6 0.4
H -0.957 2.815 -2.158 0.1 -0.1 0.1
H -0.842 3.765 -0.649 0.1 -0.1 -0.2
H 0.635 3.269 -1.526 -0.3 0.0 0.0
H 1.067 -1.678 -1.491 58.8 -8.1 -145.2
H 1.092 -3.682 -0.047 0.3 -0.4 -0.3
H -1.297 -0.118 3.388 0.1 0.0 -0.1

C#CCc1ccc(C(F)(F)F)s1:

17
positions, forces
C -3.344 -1.164 -1.877 -0.8 -0.4 -0.4
C -2.635 -0.248 -1.548 0.4 1.3 -0.2
C -1.764 0.856 -1.153 -0.6 -0.2 0.0
C -0.564 0.388 -0.374 -5.5 -6.5 -2.3
C -0.235 -0.881 0.007 -55.0 -78.0 -21.6
C 0.984 -0.937 0.736 -1.0 -5.9 0.2
C 1.549 0.294 0.890 -1.2 0.1 -0.7
C 2.825 0.608 1.587 0.7 0.3 0.9
F 3.725 1.165 0.765 -0.3 -0.2 0.1
F 3.374 -0.496 2.095 -0.1 -0.1 -0.2
F 2.649 1.471 2.597 -0.2 -0.2 -0.6
S 0.610 1.530 0.153 0.3 -1.1 0.2
H -3.976 -1.964 -2.172 -0.1 0.1 0.1
H -1.438 1.389 -2.047 0.0 0.1 -0.3
H -2.337 1.567 -0.555 0.0 -0.1 0.0
H -1.029 -1.994 -0.305 63.5 90.4 24.8
H 1.425 -1.840 1.129 0.0 0.4 -0.1

O=C(O)CO[SiH3]:

12
positions, forces
O -1.665 2.543 0.147 0.5 -0.5 0.4
C -0.962 1.657 0.538 -3.6 4.0 -2.9
O -0.541 1.561 1.802 -108.9 155.9 -15.4
C -0.484 0.551 -0.387 1.7 -0.9 2.0
O 0.331 -0.362 0.327 -0.7 0.4 -0.8
Si 1.007 -1.671 -0.417 -0.2 0.7 0.6
H -0.057 0.860 1.850 112.0 -159.7 16.9
H -1.366 0.059 -0.798 -0.6 0.0 -0.3
H 0.067 1.018 -1.205 -0.2 0.4 -0.2
H 1.883 -1.220 -1.514 0.0 -0.1 -0.3
H 1.772 -2.368 0.622 0.0 -0.2 0.0
H -0.053 -2.533 -0.971 0.0 -0.1 -0.1